# Conformers (computed, isolated molecules, atoms numbered as in the SMILES, hydrogens last, from a machine-learned potential, ±0.1 kcal/mol)

## NC(=O)[C@@H]1CCC[C@@H]([N+](=O)[O-])O1

{"conformer": "1", "shape": "H13-N1-C2-O3 -177°; N1-C2-C4-C5 133°; C7-C8-N9-O10 105°", "relative_energy_kcal_per_mol": 0.00}
{"conformer": "2", "shape": "H13-N1-C2-O3 -6°; N1-C2-C4-C5 154°; C7-C8-N9-O10 101°; C2 on C4 axial; N9 on C8 equatorial", "relative_energy_kcal_per_mol": 0.24}
{"conformer": "3", "shape": "H13-N1-C2-O3 6°; N1-C2-C4-C5 -92°; C7-C8-N9-O10 97°; C2 on C4 axial; N9 on C8 equatorial", "relative_energy_kcal_per_mol": 2.99}

## O=C(Nc1cnoc1)c1cccc2ccccc12

{"conformer": "1", "shape": "O1-C2-N3-C4 0°; C2-N3-C4-C5 -177°; O1-C2-C9-C10 -134°", "relative_energy_kcal_per_mol": 0.00}
{"conformer": "2", "shape": "O1-C2-N3-C4 -1°; C2-N3-C4-C5 179°; O1-C2-C9-C10 -45°", "relative_energy_kcal_per_mol": 0.70}
{"conformer": "3", "shape": "O1-C2-N3-C4 -1°; C2-N3-C4-C5 -13°; O1-C2-C9-C10 134°", "relative_energy_kcal_per_mol": 1.52}
{"conformer": "4", "shape": "O1-C2-N3-C4 -2°; C2-N3-C4-C5 -9°; O1-C2-C9-C10 -46°", "relative_energy_kcal_per_mol": 2.19}
{"conformer": "5", "shape": "O1-C2-N3-C4 -167°; C2-N3-C4-C5 -144°; O1-C2-C9-C10 57°", "relative_energy_kcal_per_mol": 4.29}